Calculated isomers (gas phase, 298.15 K):

C13H19ClN3O3PSi (±0.014 eV):

isomer: relative enthalpy (eV)
COC(=O)[C@H](P(C)C)[Si@@](C)(CC#N)c1nc(O)nc(Cl)c1C: 0.000
COC(=O)[C@H](P(C)C)[Si@](C)(CC#N)c1nc(O)nc(Cl)c1C: 0.028

C11H16SSi (±0.01 eV):

C=C[C@H]([SiH3])C[C@@H](C=C)c1cccs1: 0.000
C=C[C@H]([SiH3])C[C@H](C=C)c1cccs1: 0.000

C10H18N2O4S (±0.03 eV):

CS(=O)(=O)[C@H]1CCN[C@@H](NC(=O)CC=O)CC1: 1.407
CC(=O)N[C@]1(C(N)=O)CCCC[C@@H]1S(C)(=O)=O: 0.000
NS(=O)(=O)C1(OC(=O)[C@H]2CCN2)CCCCC1: 1.874
COC(=O)[C@H]1CCN[C@@H](N)C[C@@]1(S)C(=O)OC: 1.164
CO[C@H]1C[C@@H]1C(=O)N[C@H]1CNC[C@@H]1S(C)(=O)=O: 2.554

C7H11FN2O (±0.009 eV):

C=C[C@H](CF)N/C=C/C(N)=O: 0.144
C=C[C@H](CF)N/C=C\C(N)=O: 0.000